## Calculated effects of one substituent (gas phase, 298.15 K, machine-learned potential, ±0.6 kcal/mol)

### Bond dissociation enthalpy

substituent: molecule; product; bond dissociation enthalpy (kcal/mol)
tert-butyl: CC(=O)Nc1cc(C(C)(C)C)ccn1; CC(=O)Nc1cc(C(C)(C)C)c[c]n1 + [H]; 107.8
chloro: CC(=O)Nc1cc(Cl)ccn1; CC(=O)Nc1cc(Cl)c[c]n1 + [H]; 108.3
methylthio: CSc1ccnc(NC(C)=O)c1; CSc1c[c]nc(NC(C)=O)c1 + [H]; 108.3
methoxycarbonyl: COC(=O)c1ccnc(NC(C)=O)c1; COC(=O)c1c[c]nc(NC(C)=O)c1 + [H]; 108.5
carbamoyl: CC(=O)Nc1cc(C(N)=O)ccn1; CC(=O)Nc1cc(C(N)=O)c[c]n1 + [H]; 108.6

dihydroxyboryl: OB(O)C(Cl)CCC(F)(F)F; OB(O)[CH]CCC(F)(F)F + [Cl]; 80.4
H: FC(F)(F)CCCCl; [CH2]CCC(F)(F)F + [Cl]; 84.8
carboxymethyl: O=C(O)CC(Cl)CCC(F)(F)F; O=C(O)C[CH]CCC(F)(F)F + [Cl]; 84.8
fluoromethyl: FCC(Cl)CCC(F)(F)F; FC[CH]CCC(F)(F)F + [Cl]; 85.1
allyl: C=CCC(Cl)CCC(F)(F)F; C=CC[CH]CCC(F)(F)F + [Cl]; 85.7

### Hydration of the carbonyl group with O

substituent: molecule; product; reaction enthalpy (kcal/mol)
H: C[Si](C)(C)CC(=O)CO; C[Si](C)(C)CC(O)(O)CO; -3.3
methylsulfonyl: C[Si](C)(C)CC(=O)C(O)S(C)(=O)=O; C[Si](C)(C)CC(O)(O)C(O)S(C)(=O)=O; -2.6
4-methoxyphenyl: COc1ccc(C(O)C(=O)C[Si](C)(C)C)cc1; COc1ccc(C(O)C(O)(O)C[Si](C)(C)C)cc1; -1.6
4-fluorophenyl: C[Si](C)(C)CC(=O)C(O)c1ccc(F)cc1; C[Si](C)(C)CC(O)(O)C(O)c1ccc(F)cc1; -1.5
4-cyanophenyl: C[Si](C)(C)CC(=O)C(O)c1ccc(C#N)cc1; C[Si](C)(C)CC(O)(O)C(O)c1ccc(C#N)cc1; -1.3